## Computed heats of reaction (isolated molecules, 298.15 K, machine-learned potential, ±0.7 kcal/mol)

reaction: type; heat of reaction (kcal/mol); ΔG (kcal/mol); log10 K
CC(C)c1cc(C(N)=O)[nH]n1 + O -> CC(C)c1cc(C(=O)O)[nH]n1 + N: hydrolysis of the C(=O)-N bond; 1.8; 2.8; -2.1
CC(C)c1cc(C(N)=O)[nH]n1 + C -> CCC + Cc1cc(C(N)=O)[nH]n1: exchange of groups with methane; 3.9; 1.7; -1.2
CC(C)c1cc(CC#N)[nH]n1 + O[N+](=O)[O-] -> CC(C)c1n[nH]c(CC#N)c1[N+](=O)[O-] + O: nitration of the aromatic ring with nitric acid; -30.1; -28.0; 20.5
CC(C)c1cc(CC#N)[nH]n1 + C -> CCC + Cc1cc(CC#N)[nH]n1: exchange of groups with methane; 3.8; 1.6; -1.1
CC(C)c1cc(Cc2ccccc2)[nH]n1 + ClCl -> CC(C)c1cc(Cc2ccccc2Cl)[nH]n1 + Cl: chlorination of the aromatic ring; -30.0; -29.0; 21.3
CC(C)c1cc(Cc2ccccc2)[nH]n1 + ClCl -> CC(C)(Cl)c1cc(Cc2ccccc2)[nH]n1 + Cl: chlorination of a saturated carbon; -32.2; -31.0; 22.7
CC(C)c1cc(Cl)n[nH]1 + ClCl -> CC(CCl)c1cc(Cl)n[nH]1 + Cl: chlorination of a saturated carbon; -28.8; -27.8; 20.4
CC(C)c1cc(Cl)n[nH]1 + ClCl -> CC(C)(Cl)c1cc(Cl)n[nH]1 + Cl: chlorination of a saturated carbon; -31.7; -30.5; 22.4